Proton affinities, calculated (isolated molecules, 298.15 K, from a machine-learned potential, ±0.02 eV)

Cc1cc(N(C)C)n[nH]1

| ion formed | atom | proton affinity (eV) |
| --- | --- | --- |
| Cc1cc(N(C)C)[nH+][nH]1 | N | 9.993 |
| Cc1cc([NH+](C)C)n[nH]1 | N | 9.861 |

Cc1cc(N)n[nH]1

| ion formed | atom | proton affinity (eV) |
| --- | --- | --- |
| Cc1cc([NH3+])n[nH]1 | N | 9.265 |